Calculated positions (bohr) and forces (hartree/bohr, ±0.00018), distorted molecules. Atoms in the order of the SMILES, hydrogens last

C=C[C@@H](S/C=C\C(F)(F)F)C(F)F:

Energy above the relaxed shape: 0.3312 hartree

atom x y z Fx Fy Fz
C1 -1.450 1.834 5.067 0.2182 -0.0658 -0.1248
C2 -1.048 2.316 2.594 -0.0346 0.1113 -0.0272
C3 1.390 2.509 0.899 -0.0567 -0.2194 0.0963
S4 0.627 0.206 -1.841 0.0255 0.0970 -0.0353
C5 -0.581 -2.334 -0.574 0.0076 -0.0120 -0.2150
C6 -0.594 -4.422 -2.087 -0.0650 -0.0607 0.2176
C7 -1.326 -4.894 -4.420 0.1447 -0.0306 -0.0988
F8 0.909 -6.726 -5.305 -0.0230 0.0069 0.0153
F9 -3.105 -6.056 -5.290 -0.0946 -0.0341 -0.0149
F10 -0.608 -3.009 -5.724 -0.0154 0.0671 -0.0639
C11 2.890 4.478 0.339 -0.0489 0.1469 0.0283
F12 0.273 5.930 -0.718 0.0682 0.0060 0.0000
F13 3.557 6.063 2.663 -0.0108 -0.0519 -0.0783
H14 0.282 0.861 5.709 -0.0209 0.0034 0.0267
H15 -2.957 2.232 5.805 -0.1606 0.0356 0.0895
H16 -2.478 3.749 1.768 0.0152 -0.0355 0.0061
H17 2.530 1.018 2.043 0.0042 0.0226 -0.0150
H18 -0.335 -2.438 1.096 0.0174 -0.0253 0.2226
H19 -1.252 -6.079 -0.738 0.0192 0.0246 -0.0294
H20 4.273 4.310 -1.131 0.0104 0.0139 0.0000

Bond to hydrogen, length, relaxed length, force on H away from its neighbour:
C1–H14 2.088 2.045 -0.0107
C1–H15 1.725 2.042 0.1869
C2–H16 2.186 2.045 -0.0355
C3–H17 2.198 2.061 -0.0210
C5–H18 1.691 2.046 0.2239
C6–H19 2.236 2.042 -0.0416
C11–H20 2.025 2.058 0.0059

CS[C@@H]1O[C@@H]1C#N:

Energy above the relaxed shape: 0.0418 hartree

atom x y z Fx Fy Fz
C1 -0.252 -3.485 -2.605 0.0419 0.0545 -0.0539
S2 -0.641 0.120 -2.383 -0.0040 -0.0447 0.0193
C3 1.100 0.291 0.470 -0.0167 0.0242 -0.0104
O4 0.093 0.014 3.114 0.0198 -0.0837 -0.0067
C5 0.646 2.282 2.240 -0.0677 0.0836 0.0014
C6 -1.828 3.756 2.091 0.0150 0.0196 -0.0246
N7 -3.496 5.124 1.639 0.0102 -0.0143 0.0097
H8 -1.408 -4.023 -4.173 -0.0025 -0.0043 -0.0112
H9 1.810 -3.838 -2.993 -0.0242 0.0010 0.0034
H10 -0.858 -4.393 -1.034 -0.0184 -0.0207 0.0527
H11 3.045 0.118 0.067 0.0224 -0.0222 0.0123
H12 1.999 3.435 3.135 0.0243 0.0069 0.0078

Bond to hydrogen, length, relaxed length, force on H away from its neighbour:
C1–H8 2.021 2.055 0.0113
C1–H9 2.128 2.054 -0.0242
C1–H10 1.913 2.050 0.0589
C3–H11 1.994 2.050 0.0213
C5–H12 1.990 2.046 0.0240

CSCC(=O)C(C)=O:

Energy above the relaxed shape: 0.3406 hartree

atom x y z Fx Fy Fz
C1 1.356 -5.114 -0.002 -0.4407 0.3219 0.2902
S2 2.936 -2.035 1.765 -0.0457 -0.0344 -0.0171
C3 -0.335 -0.492 2.597 0.1099 0.0089 0.0943
C4 -0.850 0.896 0.429 -0.1912 -0.1180 -0.0644
O5 -3.056 -0.352 -0.469 0.0953 0.0758 0.0006
C6 -0.055 3.481 -0.213 -0.1248 -0.1818 -0.2905
C7 -0.163 4.408 -2.751 -0.1039 -0.1531 -0.0683
O8 0.779 4.367 1.358 0.1796 0.2238 0.3417
H9 -0.062 -4.142 -1.524 0.0290 -0.0192 0.0400
H10 2.399 -5.679 -0.837 0.4227 -0.2469 -0.3126
H11 0.168 -5.941 1.408 0.0083 -0.0158 0.0028
H12 -1.529 -1.820 3.561 -0.0127 -0.0070 -0.0197
H13 0.408 0.687 4.260 -0.0089 -0.0071 -0.0245
H14 -2.269 3.912 -3.446 0.0283 0.0294 0.0225
H15 0.167 2.613 -4.129 0.0230 0.0448 0.0272
H16 0.354 6.134 -3.193 0.0317 0.0787 -0.0222

Bond to hydrogen, length, relaxed length, force on H away from its neighbour:
C1–H9 2.296 2.057 -0.0526
C1–H10 1.451 2.054 0.5800
C1–H11 2.021 2.054 0.0035
C3–H12 2.029 2.053 0.0027
C3–H13 2.170 2.052 -0.0257
C7–H14 2.273 2.057 -0.0395
C7–H15 2.287 2.060 -0.0482
C7–H16 1.855 2.050 0.0873

N#CCCC(=O)NC[C@@H]1CO1:

Energy above the relaxed shape: 0.0098 hartree

atom x y z Fx Fy Fz
N1 -4.598 -0.686 3.189 0.0011 -0.0001 0.0006
C2 -2.644 -0.799 4.162 -0.0012 0.0001 -0.0004
C3 -0.109 -0.974 5.253 -0.0001 0.0002 0.0002
C4 1.818 -1.676 3.217 0.0003 -0.0003 -0.0001
C5 2.005 0.449 1.299 0.0002 0.0004 0.0003
O6 2.318 2.628 1.983 0.0000 -0.0004 -0.0002
N7 1.815 -0.260 -1.148 -0.0003 -0.0001 -0.0001
C8 1.719 1.548 -3.189 -0.0037 0.0009 0.0033
C9 -0.682 1.264 -4.691 -0.0238 -0.0058 -0.0001
C10 -3.207 0.529 -3.623 0.1075 -0.0306 0.0572
O11 -1.561 -1.274 -4.985 -0.0114 0.0122 0.0001
H12 0.387 0.856 6.053 0.0000 -0.0002 0.0000
H13 -0.132 -2.372 6.761 0.0000 0.0001 -0.0001
H14 3.667 -1.886 4.098 -0.0001 0.0001 0.0000
H15 1.318 -3.466 2.332 0.0000 0.0001 0.0000
H16 1.306 -2.043 -1.565 -0.0002 0.0002 0.0001
H17 3.332 1.279 -4.445 -0.0005 -0.0001 -0.0007
H18 1.845 3.428 -2.365 0.0005 0.0000 0.0001
H19 -0.751 2.375 -6.413 0.0025 -0.0010 -0.0012
H20 -3.169 0.105 -1.545 -0.0088 0.0068 -0.0238
H21 -4.819 1.023 -4.455 -0.0619 0.0176 -0.0352

Bond to hydrogen, length, relaxed length, force on H away from its neighbour:
C3–H12 2.058 2.058 -0.0002
C3–H13 2.056 2.056 -0.0001
C4–H14 2.059 2.059 -0.0001
C4–H15 2.058 2.058 -0.0001
N7–H16 1.901 1.901 -0.0002
C8–H17 2.062 2.062 0.0000
C8–H18 2.057 2.057 0.0001
C9–H19 2.050 2.050 0.0004
C10–H20 2.121 2.044 -0.0248
C10–H21 1.880 2.044 0.0733

Cc1ccc(/C=C/[C@@H]2C[C@H]2C(F)F)cc1:

Energy above the relaxed shape: 0.0915 hartree

atom x y z Fx Fy Fz
C1 -9.756 0.711 2.981 0.0005 -0.0004 0.0005
C2 -7.100 0.143 2.153 -0.0003 0.0005 0.0004
C3 -5.115 1.775 2.767 -0.0005 -0.0005 -0.0003
C4 -2.666 1.292 1.984 0.0005 0.0003 0.0005
C5 -2.098 -0.856 0.545 0.0007 0.0020 0.0006
C6 0.455 -1.460 -0.342 0.0082 -0.0047 -0.0043
C7 2.500 0.021 -0.183 -0.0615 0.0523 0.0377
C8 4.975 -0.167 -0.865 0.0068 -0.2309 -0.0995
C9 7.352 0.181 0.243 0.0375 0.0404 0.0474
C10 6.697 1.254 -2.287 0.0217 0.0675 -0.0153
C11 8.249 0.578 -4.537 -0.0063 -0.0095 -0.0063
F12 9.087 -1.848 -4.376 -0.0003 0.0019 0.0005
F13 10.338 2.077 -4.659 -0.0042 -0.0008 0.0034
C14 -4.079 -2.491 -0.049 0.0004 -0.0006 -0.0003
C15 -6.539 -1.999 0.739 0.0006 -0.0005 -0.0005
H16 -10.942 -0.963 2.858 -0.0001 0.0000 -0.0001
H17 -10.599 2.172 1.799 -0.0001 0.0003 -0.0004
H18 -9.796 1.388 4.925 0.0000 0.0000 -0.0001
H19 -5.502 3.441 3.889 0.0001 0.0002 0.0001
H20 -1.178 2.583 2.524 0.0001 -0.0001 -0.0003
H21 0.663 -3.298 -1.228 0.0015 -0.0004 -0.0005
H22 2.365 1.884 0.665 -0.0211 0.0073 0.0084
H23 5.141 -2.593 -1.932 -0.0069 0.0611 0.0269
H24 8.931 -1.106 0.341 -0.0096 -0.0085 0.0003
H25 7.094 1.391 1.864 0.0169 0.0105 0.0030
H26 5.968 3.161 -2.356 0.0154 0.0123 -0.0019
H27 7.246 0.774 -6.324 0.0001 0.0000 0.0000
H28 -3.687 -4.175 -1.144 0.0000 0.0001 0.0000
H29 -8.032 -3.308 0.250 0.0000 0.0001 0.0001

Bond to hydrogen, length, relaxed length, force on H away from its neighbour:
C1–H16 2.055 2.055 0.0001
C1–H17 2.060 2.060 0.0005
C1–H18 2.059 2.059 -0.0001
C3–H19 2.046 2.046 0.0002
C4–H20 2.043 2.043 -0.0001
C6–H21 2.051 2.051 0.0007
C7–H22 2.051 2.051 0.0115
C8–H23 2.655 2.043 -0.0671
C9–H24 2.039 2.039 -0.0021
C9–H25 2.039 2.039 0.0065
C10–H26 2.043 2.043 0.0061
C11–H27 2.059 2.059 0.0000
C14–H28 2.047 2.047 -0.0001
C15–H29 2.045 2.045 -0.0001

C=CC/C=C/C(=C)SC:

Energy above the relaxed shape: 0.1462 hartree

atom x y z Fx Fy Fz
C1 -1.273 -6.960 -0.629 0.0076 0.0417 0.0217
C2 -1.093 -4.799 0.889 0.0984 -0.0457 -0.1013
C3 1.482 -3.262 0.587 -0.0046 -0.0196 0.1526
C4 1.393 -0.576 -0.038 -0.0306 -0.0957 -0.0842
C5 1.515 1.385 1.366 0.0023 -0.0454 0.0014
C6 1.403 3.662 0.361 0.0089 0.1860 0.0183
C7 2.164 5.922 1.684 0.0120 -0.1162 0.0378
S8 0.515 4.325 -2.648 -0.0336 0.0080 -0.0551
C9 -2.990 3.601 -2.655 0.0070 -0.0627 0.0678
H10 -3.193 -7.620 -0.620 -0.0003 -0.0208 -0.0058
H11 0.278 -7.822 -1.888 -0.0294 0.0196 0.0249
H12 -2.629 -4.195 1.864 -0.0391 0.0230 0.0295
H13 2.199 -3.036 2.965 -0.0148 -0.0155 -0.0564
H14 2.992 -4.461 -0.100 -0.0034 0.0032 -0.0149
H15 0.795 -0.682 -1.992 0.0051 0.0306 -0.0102
H16 1.843 1.025 3.177 0.0171 -0.0029 0.0806
H17 3.140 5.434 3.657 -0.0224 0.0224 -0.0436
H18 2.119 7.704 0.880 -0.0012 0.0301 -0.0115
H19 -3.831 4.699 -1.000 0.0063 -0.0071 -0.0320
H20 -3.031 1.366 -1.707 -0.0040 0.0607 -0.0341
H21 -4.084 3.598 -4.454 0.0186 0.0062 0.0144

Bond to hydrogen, length, relaxed length, force on H away from its neighbour:
C1–H10 2.030 2.041 0.0070
C1–H11 2.176 2.045 -0.0431
C2–H12 1.917 2.050 0.0536
C3–H13 2.494 2.065 -0.0594
C3–H14 2.047 2.064 0.0006
C4–H15 2.046 2.049 0.0067
C5–H16 1.875 2.053 0.0814
C7–H17 2.255 2.046 -0.0527
C7–H18 1.955 2.038 0.0322
C9–H19 2.157 2.054 -0.0306
C9–H20 2.428 2.053 -0.0691
C9–H21 2.106 2.054 -0.0220